Calculated geometry (isolated molecules, Å, at the energy minimum):

31
C9H17F2NOS
C 0.07 0.92 2.08
H 1.36 -1.89 0.90
H 0.20 -0.03 2.58
H 0.18 -0.76 -0.51
H 3.09 -1.97 1.24
H 0.44 1.71 2.73
C -0.28 0.99 -1.58
C 0.80 0.93 0.73
H 1.98 -1.36 2.48
C 0.99 1.20 -2.37
S 2.48 0.25 0.74
H -3.08 -1.80 -0.39
H 2.11 -0.44 -1.96
C -2.12 -2.10 0.03
H 1.66 1.83 -1.79
H -2.22 -3.06 0.53
F -1.17 0.31 -2.37
H -1.40 -2.20 -0.79
C -1.52 0.13 0.48
C -0.17 0.24 -0.26
H 0.95 1.96 0.43
H -2.10 0.84 2.44
H -2.37 0.37 -0.17
O -1.69 -1.18 1.01
H 0.70 1.77 -3.26
N 1.69 -0.00 -2.76
H -1.57 2.10 1.31
C 2.18 -1.40 1.41
H 1.07 -0.66 -3.21
C -1.39 1.08 1.66
F -0.85 2.22 -1.35

Structure: CO[C@H]1CC[C@@H](SC)[C@@H]1C(F)(F)CN

44
C18H20N2O2S2
O 0.43 2.92 1.34
C -1.28 1.03 -0.09
C -4.32 -1.08 -1.03
H -4.43 -0.43 1.55
C 0.80 -2.14 0.83
C 3.06 1.46 1.07
H 0.23 0.37 3.47
H -4.77 -1.81 -0.34
C -3.32 -0.26 -0.26
O -0.92 2.57 3.41
S -1.70 0.03 -2.54
H 3.13 1.69 2.13
C 4.27 0.83 -1.01
N 0.71 0.86 2.73
H 4.95 2.27 0.46
C 2.55 -0.76 -0.05
C -2.17 0.27 -0.86
H -2.79 -1.30 -4.12
H -5.14 -0.43 -1.36
H -0.39 1.46 -0.55
C 2.24 0.20 0.91
C -3.75 -1.80 -2.24
H 3.37 -0.87 -2.01
C 3.70 -0.58 -1.01
H 2.53 2.30 0.62
S -0.31 2.08 2.21
C -1.53 1.25 1.25
H 0.22 -3.06 0.85
H 2.02 -2.70 -0.83
C -2.66 0.73 1.86
H 5.04 0.60 0.99
C 1.15 -0.08 1.75
C 4.43 1.31 0.42
C -3.54 -0.01 1.09
H -2.98 -2.51 -1.93
C -3.15 -0.80 -3.22
C 1.80 -1.94 -0.09
H 5.22 0.84 -1.54
H 3.60 1.50 -1.54
H -4.54 -2.36 -2.74
H 4.48 -1.29 -0.73
H -2.84 0.91 2.91
H -3.89 -0.06 -3.51
N 0.46 -1.22 1.74

Structure: O=S(=O)(Nc1nccc2c1CCCC2)c1ccc2c(c1)SCCC2

20
C5H9NO5
H -0.80 -1.98 1.71
C -0.99 -0.63 -1.19
O -1.25 1.57 -3.25
C 1.80 -1.04 2.31
H 2.57 -1.23 1.57
O 0.09 0.26 -1.38
H -0.93 1.71 -0.30
N -0.86 2.25 -2.32
H 0.69 2.13 -0.93
H -0.65 -1.57 -1.63
C 0.62 -0.41 1.61
H 1.53 -1.99 2.76
H 2.18 -0.36 3.06
O -1.33 -0.79 0.16
O -0.95 3.46 -2.24
C -0.22 1.58 -1.12
O 0.42 0.78 1.61
H 0.28 -2.09 0.32
C -0.32 -1.39 0.92
H -1.89 -0.27 -1.68

Structure: CC(=O)COCOC[N+](=O)[O-]

29
C13H13NO2
H 1.43 -1.80 -0.58
C 0.32 -0.51 0.72
H 1.68 2.06 2.49
C 1.62 1.22 1.82
C -0.98 -1.18 0.39
C -1.18 0.54 -1.64
C 1.49 -0.96 0.10
O 0.31 0.72 -3.47
C -2.70 0.16 0.45
H -1.90 -0.68 2.40
N 5.05 1.93 1.61
H 3.60 -0.70 -0.16
H -0.47 0.95 2.09
H -1.92 1.11 -2.19
C -2.15 -0.95 1.38
C 4.03 1.41 1.42
H -0.78 -2.22 0.13
C -1.84 -0.43 -0.69
H -2.35 1.14 0.75
H -0.56 1.26 -1.11
C 2.78 0.76 1.18
C -0.30 -0.16 -2.64
H -3.78 0.20 0.30
H 0.85 0.20 -4.07
H -2.81 -1.82 1.40
C 0.41 0.59 1.58
H -2.41 -1.17 -1.25
O -0.14 -1.35 -2.73
C 2.71 -0.34 0.32

Structure: N#Cc1ccc([C@H]2CC[C@H]2CC(=O)O)cc1

23
C4H9N5O4S
H 1.54 0.99 2.88
H 1.69 -1.23 0.09
N -0.68 -2.17 -0.07
N 0.88 0.80 2.14
H 0.52 0.52 -2.11
H -2.47 -3.08 0.22
C -0.38 -0.87 0.04
N -2.56 -1.06 0.46
N -1.97 -2.21 0.21
H -0.75 2.34 -0.47
C -1.57 -0.18 0.36
H 2.26 0.25 -1.88
O 2.98 0.89 0.86
C 1.27 -0.18 -1.74
S 1.57 1.00 0.68
H -0.01 1.28 2.21
O -1.63 1.94 -0.57
O 1.04 2.17 0.03
H 0.44 -1.87 -2.24
C 1.02 -0.43 -0.24
H -2.70 1.32 0.94
N -1.74 1.18 0.64
O 1.26 -1.40 -2.44

Structure: NS(=O)(=O)[C@H](CO)c1n[nH]nc1NO

16
C6H7NO2
H -2.33 -1.79 2.01
C 0.06 0.03 -0.62
H -0.58 0.82 -1.01
C 1.87 1.49 -1.17
O 0.11 -1.62 1.11
H 2.56 3.48 -2.00
C -0.43 -0.67 0.60
C -2.11 -0.75 2.21
O -1.57 -0.12 1.05
C 0.95 -0.69 -1.55
H 1.22 -1.71 -1.30
H -3.02 -0.20 2.44
C 2.23 2.55 -1.62
N 1.51 0.30 -0.62
H 0.91 -0.42 -2.59
H -1.40 -0.69 3.04

Structure: C#CN1C[C@H]1C(=O)OC